# Conformers of Nc1ccc(CC(=S)C2CCC2)cc1, calculated (gas phase, atoms numbered as in the SMILES, hydrogens last, from a machine-learned potential, ±0.004 eV)

conformer: shape, ΔE (eV)
1: H15-N1-C2-C3 157°; C4-C5-C6-C7 108°; C5-C6-C7-S8 120°; C6-C7-C9-C10 94°, 0.000
2: H15-N1-C2-C3 -156°; C4-C5-C6-C7 -109°; C5-C6-C7-S8 -115°; C6-C7-C9-C10 62°, 0.003
3: H15-N1-C2-C3 27°; C4-C5-C6-C7 111°; C5-C6-C7-S8 120°; C6-C7-C9-C10 -167°, 0.005